A relaxed molecule: calculated positions (bohr); atoms in the order of the SMILES, hydrogens last

atom x y z
C1 -1.770 1.522 -6.279
C2 -0.646 2.524 -3.831
C3 -0.757 0.577 -1.715
C4 0.330 1.555 0.745
O5 2.964 1.926 0.406
C6 -0.136 -0.184 2.987
O7 1.056 0.974 5.091
C8 0.922 -2.837 2.644
N9 0.855 -4.125 5.095
H10 -3.749 1.003 -6.025
H11 -0.758 -0.157 -6.919
H12 -1.674 2.924 -7.783
H13 1.314 3.082 -4.122
H14 -1.665 4.219 -3.237
H15 -2.721 0.010 -1.398
H16 0.287 -1.111 -2.284
H17 -0.565 3.369 1.203
H18 3.614 2.336 2.054
H19 -2.182 -0.296 3.313
H20 1.376 -0.394 6.259
H21 -0.125 -3.827 1.165
H22 2.885 -2.680 2.048
H23 -0.894 -4.796 5.467
H24 2.045 -5.614 5.118

Bonds of each atom but hydrogen, with their lengths:
C1: C2 2.874, H10 2.062, H11 2.062, H12 2.058
C2: C1 2.874, C3 2.878, H13 2.059, H14 2.065
C3: C2 2.878, C4 2.862, H15 2.069, H16 2.065
C4: C3 2.862, O5 2.682, C6 2.875, H17 2.074
O5: C4 2.682, H18 1.818
C6: C4 2.875, O7 2.681, C8 2.877, H19 2.075
O7: C6 2.681, H20 1.827
C8: C6 2.877, N9 2.770, H21 2.065, H22 2.057
N9: C8 2.770, H23 1.910, H24 1.906

SMILES: CCC[C@H](O)[C@H](O)CN